# Acidities (computed, isolated molecules, 298.15 K, machine-learned potential, ±0.6 kcal/mol)

## CC(=O)OC1CCC(=O)C(Br)C1

ion formed,atom,deprotonation enthalpy (kcal/mol)
CC(=O)OC1CCC(=O)[C-](Br)C1,C,352.2
CC(=O)OC1C[CH-]C(=O)C(Br)C1,C,354.4
[CH2-]C(=O)OC1CCC(=O)C(Br)C1,C,363.6

## CS(=O)(=O)c1ccc2ccccc2c1

ion formed,atom,deprotonation enthalpy (kcal/mol)
[CH2-]S(=O)(=O)c1ccc2ccccc2c1,C,361.2